# Conformers (computed, isolated molecules, atoms numbered as in the SMILES, hydrogens last, ±0.1 kcal/mol)

## C=C[C@H](CC(C)=O)O/C=C\[C@H]1CO1

conformer	shape	energy above the lowest (kcal/mol)
1	C1-C2-C3-C4 110°; C2-C3-C4-C5 68°; C3-C4-C5-C6 -168°; C2-C3-O8-C9 -75°; C3-O8-C9-C10 167°	0.00
2	C1-C2-C3-C4 -117°; C2-C3-C4-C5 179°; C3-C4-C5-C6 116°; C2-C3-O8-C9 -68°; C3-O8-C9-C10 -172°	0.31
3	C1-C2-C3-C4 -119°; C2-C3-C4-C5 -179°; C3-C4-C5-C6 117°; C2-C3-O8-C9 -71°; C3-O8-C9-C10 -157°	1.49
4	C1-C2-C3-C4 -7°; C2-C3-C4-C5 168°; C3-C4-C5-C6 140°; C2-C3-O8-C9 -153°; C3-O8-C9-C10 -142°	1.90
5	C1-C2-C3-C4 -110°; C2-C3-C4-C5 75°; C3-C4-C5-C6 -160°; C2-C3-O8-C9 -66°; C3-O8-C9-C10 -175°	2.63

## C/C(=C/c1ccc(N)cc1)C(=O)O

conformer	shape	energy above the lowest (kcal/mol)
1	C2-C3-C4-C5 -148°; C6-C7-N8-H20 -26°; C1-C2-C11-O12 45°; C2-C11-O13-H24 180°	0.00
2	C2-C3-C4-C5 146°; C6-C7-N8-H20 -26°; C1-C2-C11-O12 -39°; C2-C11-O13-H24 -180°	0.00
3	C2-C3-C4-C5 155°; C6-C7-N8-H20 -27°; C1-C2-C11-O12 156°; C2-C11-O13-H24 178°	0.31
4	C2-C3-C4-C5 27°; C6-C7-N8-H20 25°; C1-C2-C11-O12 -157°; C2-C11-O13-H24 -178°	0.41
5	C2-C3-C4-C5 -43°; C6-C7-N8-H20 26°; C1-C2-C11-O12 -30°; C2-C11-O13-H24 7°	1.24

## C#C[C@H]1CCCO[C@H](C#C)[C@H]1C

conformer	shape	energy above the lowest (kcal/mol)
1	differs in other angles	0.00
2	differs in other angles	1.07
3	differs in other angles	1.64
4	differs in other angles	2.29
5	differs in other angles	3.63